Calculated bond lengths and angles (isolated molecules, atoms numbered as in the SMILES, hydrogens last)

FC(F)(F)O[C@@]1(C(F)(F)F)C[C@@H]2CCCCS[C@@H]2S1:

{"bond": "F1-C2", "length_angstrom": 1.320}
{"bond": "C2-F3", "length_angstrom": 1.332}
{"bond": "C2-F4", "length_angstrom": 1.340}
{"bond": "C2-O5", "length_angstrom": 1.342}
{"bond": "O5-C6", "length_angstrom": 1.439}
{"bond": "C6-C7", "length_angstrom": 1.538}
{"bond": "C7-F8", "length_angstrom": 1.334}
{"bond": "C7-F9", "length_angstrom": 1.329}
{"bond": "C7-F10", "length_angstrom": 1.330}
{"bond": "C6-C11", "length_angstrom": 1.525}
{"bond": "C11-C12", "length_angstrom": 1.523}
{"bond": "C12-C13", "length_angstrom": 1.525}
{"bond": "C13-C14", "length_angstrom": 1.533}
{"bond": "C14-C15", "length_angstrom": 1.528}
{"bond": "C15-C16", "length_angstrom": 1.521}
{"bond": "C16-S17", "length_angstrom": 1.811}
{"bond": "S17-C18", "length_angstrom": 1.811}
{"bond": "C18-S19", "length_angstrom": 1.818}
{"bond": "S19-C6", "length_angstrom": 1.814}
{"bond": "C18-C12", "length_angstrom": 1.535}

{"angle": "F1-C2-F3", "value_degrees": 108.3}
{"angle": "F1-C2-F4", "value_degrees": 107.8}
{"angle": "F1-C2-O5", "value_degrees": 107.1}
{"angle": "F3-C2-F4", "value_degrees": 106.7}
{"angle": "F3-C2-O5", "value_degrees": 113.9}
{"angle": "F4-C2-O5", "value_degrees": 112.9}
{"angle": "C2-O5-C6", "value_degrees": 123.3}
{"angle": "O5-C6-C7", "value_degrees": 100.2}
{"angle": "O5-C6-C11", "value_degrees": 116.3}
{"angle": "O5-C6-S19", "value_degrees": 113.2}
{"angle": "C7-C6-C11", "value_degrees": 111.0}
{"angle": "C7-C6-S19", "value_degrees": 109.6}
{"angle": "C11-C6-S19", "value_degrees": 106.4}
{"angle": "C6-C7-F8", "value_degrees": 110.5}

FC(F)(F)O[C@@]1(C(F)(F)F)C[C@@H]2CCCCS[C@H]2S1:

{"bond": "F1-C2", "length_angstrom": 1.340}
{"bond": "C2-F3", "length_angstrom": 1.329}
{"bond": "C2-F4", "length_angstrom": 1.320}
{"bond": "C2-O5", "length_angstrom": 1.346}
{"bond": "O5-C6", "length_angstrom": 1.436}
{"bond": "C6-C7", "length_angstrom": 1.537}
{"bond": "C7-F8", "length_angstrom": 1.333}
{"bond": "C7-F9", "length_angstrom": 1.327}
{"bond": "C7-F10", "length_angstrom": 1.335}
{"bond": "C6-C11", "length_angstrom": 1.534}
{"bond": "C11-C12", "length_angstrom": 1.523}
{"bond": "C12-C13", "length_angstrom": 1.526}
{"bond": "C13-C14", "length_angstrom": 1.534}
{"bond": "C14-C15", "length_angstrom": 1.530}
{"bond": "C15-C16", "length_angstrom": 1.529}
{"bond": "C16-S17", "length_angstrom": 1.812}
{"bond": "S17-C18", "length_angstrom": 1.804}
{"bond": "C18-S19", "length_angstrom": 1.818}
{"bond": "S19-C6", "length_angstrom": 1.821}
{"bond": "C18-C12", "length_angstrom": 1.521}

{"angle": "F1-C2-F3", "value_degrees": 106.8}
{"angle": "F1-C2-F4", "value_degrees": 107.8}
{"angle": "F1-C2-O5", "value_degrees": 112.8}
{"angle": "F3-C2-F4", "value_degrees": 108.4}
{"angle": "F3-C2-O5", "value_degrees": 113.9}
{"angle": "F4-C2-O5", "value_degrees": 106.9}
{"angle": "C2-O5-C6", "value_degrees": 123.1}
{"angle": "O5-C6-C7", "value_degrees": 100.4}
{"angle": "O5-C6-C11", "value_degrees": 116.2}
{"angle": "O5-C6-S19", "value_degrees": 112.8}
{"angle": "C7-C6-C11", "value_degrees": 110.5}
{"angle": "C7-C6-S19", "value_degrees": 109.7}
{"angle": "C11-C6-S19", "value_degrees": 107.1}
{"angle": "C6-C7-F8", "value_degrees": 110.7}

O=C(O)[C@@H](Nc1cccs1)c1ccc(Cl)cc1:

{"bond": "O1=C2", "length_angstrom": 1.202}
{"bond": "C2-O3", "length_angstrom": 1.339}
{"bond": "C2-C4", "length_angstrom": 1.520}
{"bond": "C4-N5", "length_angstrom": 1.440}
{"bond": "N5-C6", "length_angstrom": 1.388}
{"bond": "C6:C7", "length_angstrom": 1.369}
{"bond": "C7:C8", "length_angstrom": 1.427}
{"bond": "C8:C9", "length_angstrom": 1.360}
{"bond": "C9:S10", "length_angstrom": 1.723}
{"bond": "C4-C11", "length_angstrom": 1.519}
{"bond": "C11:C12", "length_angstrom": 1.392}
{"bond": "C12:C13", "length_angstrom": 1.389}
{"bond": "C13:C14", "length_angstrom": 1.389}
{"bond": "C14-Cl15", "length_angstrom": 1.731}
{"bond": "C14:C16", "length_angstrom": 1.388}
{"bond": "C16:C17", "length_angstrom": 1.390}
{"bond": "S10:C6", "length_angstrom": 1.728}
{"bond": "C17:C11", "length_angstrom": 1.391}

{"angle": "O1-C2-O3", "value_degrees": 123.6}
{"angle": "O1-C2-C4", "value_degrees": 124.6}
{"angle": "O3-C2-C4", "value_degrees": 111.7}
{"angle": "C2-C4-N5", "value_degrees": 107.5}
{"angle": "C2-C4-C11", "value_degrees": 111.3}
{"angle": "N5-C4-C11", "value_degrees": 112.8}
{"angle": "C4-N5-C6", "value_degrees": 117.0}
{"angle": "N5-C6-C7", "value_degrees": 128.6}
{"angle": "N5-C6-S10", "value_degrees": 119.8}
{"angle": "C7-C6-S10", "value_degrees": 111.5}
{"angle": "C6-C7-C8", "value_degrees": 112.1}
{"angle": "C7-C8-C9", "value_degrees": 113.2}
{"angle": "C8-C9-S10", "value_degrees": 111.4}
{"angle": "C9-S10-C6", "value_degrees": 91.8}

C=C[C@@H](CN)N/C=C/[N+](=O)[O-]:

{"bond": "C1=C2", "length_angstrom": 1.330}
{"bond": "C2-C3", "length_angstrom": 1.509}
{"bond": "C3-C4", "length_angstrom": 1.530}
{"bond": "C4-N5", "length_angstrom": 1.459}
{"bond": "C3-N6", "length_angstrom": 1.441}
{"bond": "N6-C7", "length_angstrom": 1.345}
{"bond": "C7=C8", "length_angstrom": 1.349}
{"bond": "C8-N9", "length_angstrom": 1.428}
{"bond": "N9=O10", "length_angstrom": 1.229}
{"bond": "N9-O11", "length_angstrom": 1.229}

{"angle": "C1-C2-C3", "value_degrees": 125.2}
{"angle": "C2-C3-C4", "value_degrees": 110.5}
{"angle": "C2-C3-N6", "value_degrees": 114.0}
{"angle": "C4-C3-N6", "value_degrees": 107.9}
{"angle": "C3-C4-N5", "value_degrees": 109.2}
{"angle": "C3-N6-C7", "value_degrees": 124.2}
{"angle": "N6-C7-C8", "value_degrees": 125.9}
{"angle": "C7-C8-N9", "value_degrees": 118.8}
{"angle": "C8-N9-O10", "value_degrees": 119.8}
{"angle": "C8-N9-O11", "value_degrees": 116.3}
{"angle": "O10-N9-O11", "value_degrees": 123.9}

C=C[C@@H](CN)N/C=C\[N+](=O)[O-]:

{"bond": "C1=C2", "length_angstrom": 1.331}
{"bond": "C2-C3", "length_angstrom": 1.508}
{"bond": "C3-C4", "length_angstrom": 1.529}
{"bond": "C4-N5", "length_angstrom": 1.456}
{"bond": "C3-N6", "length_angstrom": 1.444}
{"bond": "N6-C7", "length_angstrom": 1.336}
{"bond": "C7=C8", "length_angstrom": 1.359}
{"bond": "C8-N9", "length_angstrom": 1.411}
{"bond": "N9=O10", "length_angstrom": 1.228}
{"bond": "N9-O11", "length_angstrom": 1.241}

{"angle": "C1-C2-C3", "value_degrees": 125.1}
{"angle": "C2-C3-C4", "value_degrees": 110.4}
{"angle": "C2-C3-N6", "value_degrees": 113.3}
{"angle": "C4-C3-N6", "value_degrees": 108.5}
{"angle": "C3-C4-N5", "value_degrees": 109.1}
{"angle": "C3-N6-C7", "value_degrees": 122.2}
{"angle": "N6-C7-C8", "value_degrees": 129.0}
{"angle": "C7-C8-N9", "value_degrees": 122.8}
{"angle": "C8-N9-O10", "value_degrees": 117.9}
{"angle": "C8-N9-O11", "value_degrees": 118.7}
{"angle": "O10-N9-O11", "value_degrees": 123.4}

COC[C@@H](O)CN:

{"bond": "C1-O2", "length_angstrom": 1.408}
{"bond": "O2-C3", "length_angstrom": 1.413}
{"bond": "C3-C4", "length_angstrom": 1.517}
{"bond": "C4-O5", "length_angstrom": 1.409}
{"bond": "C4-C6", "length_angstrom": 1.530}
{"bond": "C6-N7", "length_angstrom": 1.461}

{"angle": "C1-O2-C3", "value_degrees": 111.6}
{"angle": "O2-C3-C4", "value_degrees": 110.3}
{"angle": "C3-C4-O5", "value_degrees": 111.6}
{"angle": "C3-C4-C6", "value_degrees": 112.8}
{"angle": "O5-C4-C6", "value_degrees": 109.9}
{"angle": "C4-C6-N7", "value_degrees": 109.2}